Enthalpies of isomers (computed, isolated molecules, 298.15 K, ±0.19 kcal/mol):

C5H7NO2S

{"isomer": "C=C[C@@H](OC#N)[S@@](C)=O", "enthalpy_above_the_lowest_of_these_kcal_per_mol": 0.0}
{"isomer": "C=C[C@@H](OC#N)[S@](C)=O", "enthalpy_above_the_lowest_of_these_kcal_per_mol": 0.2}

C5H7Cl

{"isomer": "Cl/C=C\\C1CC1", "enthalpy_above_the_lowest_of_these_kcal_per_mol": 0.0}
{"isomer": "Cl/C=C/C1CC1", "enthalpy_above_the_lowest_of_these_kcal_per_mol": 1.7}

C12H16N2O

{"isomer": "CN(/C=C/c1ccc(N)cc1)C[C@@H]1CO1", "enthalpy_above_the_lowest_of_these_kcal_per_mol": 0.0}
{"isomer": "CN(/C=C\\c1ccc(N)cc1)C[C@@H]1CO1", "enthalpy_above_the_lowest_of_these_kcal_per_mol": 3.1}